# Computed conformers (isolated molecules, atoms numbered as in the SMILES, hydrogens last, ±0.4 kJ/mol)

## C[S@@](=O)NC(=S)NCO

conformer,shape,energy above the lowest (kJ/mol)
1,C1-S2-N4-C5 173°; S2-N4-C5-S6 -150°; N4-C5-N7-C8 180°; C5-N7-C8-O9 -71°; N7-C8-O9-H17 69°; hydrogen bond N7-H···O3 2.22 Å,0.00
2,C1-S2-N4-C5 178°; S2-N4-C5-S6 -145°; N4-C5-N7-C8 180°; C5-N7-C8-O9 70°; N7-C8-O9-H17 -71°; hydrogen bond N7-H···O3 2.10 Å,3.60
3,C1-S2-N4-C5 92°; S2-N4-C5-S6 -20°; N4-C5-N7-C8 -179°; C5-N7-C8-O9 71°; N7-C8-O9-H17 -70°,6.61
4,C1-S2-N4-C5 91°; S2-N4-C5-S6 -18°; N4-C5-N7-C8 173°; C5-N7-C8-O9 -69°; N7-C8-O9-H17 72°,7.65
5,C1-S2-N4-C5 90°; S2-N4-C5-S6 -16°; N4-C5-N7-C8 15°; C5-N7-C8-O9 -70°; N7-C8-O9-H17 -59°; hydrogen bond N4-H···O9 2.14 Å,12.91

## C[S@@](=O)NC(=S)NCl

conformer,shape,energy above the lowest (kJ/mol)
1,C1-S2-N4-C5 89°; S2-N4-C5-S6 -17°; N4-C5-N7-Cl8 22°,0.00
2,C1-S2-N4-C5 164°; S2-N4-C5-S6 -14°; N4-C5-N7-Cl8 -27°,5.07
3,C1-S2-N4-C5 145°; S2-N4-C5-S6 140°; N4-C5-N7-Cl8 -42°,11.03
4,C1-S2-N4-C5 177°; S2-N4-C5-S6 -148°; N4-C5-N7-Cl8 174°; hydrogen bond N7-H···O3 2.09 Å,12.64
5,C1-S2-N4-C5 50°; S2-N4-C5-S6 -153°; N4-C5-N7-Cl8 38°,19.83